Geometry and vibrations (calculated, isolated molecules, Å, at the energy minimum)

Cl[C@H](CCBr)[C@H]1CO1, C5H8BrClO:

16
Cl[C@H](CCBr)[C@H]1CO1
H 1.237 -2.573 -1.357
H -2.673 1.935 0.036
Br 0.520 -2.932 0.979
H -0.620 -0.953 -0.963
H -0.288 2.086 -0.779
H -2.208 0.525 1.122
Cl 2.080 0.991 0.598
C 0.415 -0.663 -0.773
H 0.151 -0.125 1.304
C 0.421 0.346 0.361
H 0.800 -0.185 -1.678
C -0.513 1.483 0.095
O -0.935 2.224 1.230
H 2.265 -1.658 -0.231
C 1.244 -1.900 -0.507
C -1.896 1.400 0.565

Vibrational wavenumbers, cm⁻¹: 38, 66, 99, 168, 200, 269, 305, 407, 454, 484, 593, 700, 835, 860, 886, 952, 972, 1018, 1096, 1117, 1138, 1161, 1167, 1184, 1224, 1274, 1281, 1286, 1334, 1398, 1454, 1469, 1484, 1534, 3035, 3083, 3109, 3112, 3113, 3140, 3179, 3210
Zero-point energy: 78.5 kcal/mol
Entropy at 298.15 K (vibrations below 60 cm^-1 counted as 60): 405.6 J/(mol K)
Rotational constants (GHz): 1.753, 0.577, 0.492

Cl[C@H](CCBr)[C@@H]1CO1, C5H8BrClO:

16
Cl[C@H](CCBr)[C@@H]1CO1
C 0.596 -2.277 1.192
H -0.376 -2.360 1.661
C -0.292 -0.292 -0.179
H -1.034 -0.266 0.616
Cl -1.130 -0.935 -1.631
C -0.810 2.131 -0.774
C 0.246 1.100 -0.448
O 1.313 -1.074 1.503
H -0.369 3.103 -0.965
H 0.809 1.405 0.437
H 1.561 -1.403 -0.581
Br -2.035 2.403 0.717
H 1.201 -3.173 1.173
C 0.805 -1.248 0.182
H -1.428 1.832 -1.613
H 0.943 1.053 -1.290

Vibrational wavenumbers, cm⁻¹: 41, 69, 92, 168, 200, 270, 305, 394, 458, 482, 595, 708, 822, 858, 890, 942, 976, 1021, 1095, 1120, 1138, 1160, 1166, 1186, 1231, 1255, 1285, 1290, 1341, 1401, 1463, 1470, 1485, 1536, 3033, 3089, 3111, 3113, 3120, 3139, 3178, 3218
Zero-point energy: 78.5 kcal/mol
Entropy at 298.15 K (vibrations below 60 cm^-1 counted as 60): 406.0 J/(mol K)
Rotational constants (GHz): 1.718, 0.585, 0.498